Computed conformers (gas phase, atoms numbered as in the SMILES, hydrogens last, machine-learned potential, ±0.4 kJ/mol):

O=C(Nc1cnon1)[C@H]1NC[C@@H]2CC[C@H](CO)C[C@@H]21

conformer	shape	energy above the lowest (kJ/mol)
1	O1-C2-N3-C4 -1°; C2-N3-C4-C5 0°; O1-C2-C9-N10 -169°; C14-C15-C16-O17 58°; C15-C16-O17-H34 179°; hydrogen bond N3-H···N10 2.08 Å	0.00
2	O1-C2-N3-C4 0°; C2-N3-C4-C5 -3°; O1-C2-C9-N10 -172°; C14-C15-C16-O17 169°; C15-C16-O17-H34 66°; hydrogen bond N3-H···N10 2.09 Å	0.72
3	O1-C2-N3-C4 1°; C2-N3-C4-C5 -3°; O1-C2-C9-N10 -166°; C14-C15-C16-O17 -68°; C15-C16-O17-H34 77°; hydrogen bond N3-H···N10 2.09 Å	1.74
4	O1-C2-N3-C4 -3°; C2-N3-C4-C5 3°; O1-C2-C9-N10 -18°; C14-C15-C16-O17 178°; C15-C16-O17-H34 -70°; C11 on C12 axial; C16 on C15 equatorial; C9 on C19 equatorial; hydrogen bond N10-H···O1 2.20 Å	3.06
5	O1-C2-N3-C4 -1°; C2-N3-C4-C5 1°; O1-C2-C9-N10 -149°; C14-C15-C16-O17 59°; C15-C16-O17-H34 -179°	11.56

O=C(Nc1cnsc1)[C@]12CC[C@H]1CCO2

conformer	shape	energy above the lowest (kJ/mol)
1	O1-C2-N3-C4 0°; C2-N3-C4-C5 -178°; O1-C2-C9-C10 42°; hydrogen bond N3-H···O15 2.06 Å	0.00
2	O1-C2-N3-C4 0°; C2-N3-C4-C5 -179°; O1-C2-C9-C10 46°; hydrogen bond N3-H···O15 2.07 Å	7.06
3	O1-C2-N3-C4 -2°; C2-N3-C4-C5 4°; O1-C2-C9-C10 48°; hydrogen bond N3-H···O15 2.06 Å	12.94